# Geometry, calculated (isolated molecules, Å, at the energy minimum)

## COP(=O)(OC)[C@@H](C)CS, C5H13O3PS

23
COP(=O)(OC)[C@@H](C)CS C5H13O3PS
H 0.3895 -0.3148 2.3942
C -0.7824 2.6783 0.4702
C -2.5952 -1.0673 -0.6639
O -0.3381 0.7370 -1.7251
P -0.3871 0.2412 -0.3462
H -1.4945 3.2092 1.0924
H 1.6523 0.2199 -2.4697
O -1.2738 -1.0398 -0.1043
C 1.0017 -0.9242 1.7320
H 0.5179 -1.8926 1.6204
H -2.5546 -0.8490 -1.7281
H 1.3392 -1.9719 -0.9550
O -1.0265 1.2796 0.6725
H 2.7914 -1.6237 -0.0330
H -3.2263 -0.3406 -0.1571
C 1.9719 -1.1648 -0.5865
H 0.2312 2.9313 0.7783
H 1.9737 -1.0747 2.2005
H -2.9777 -2.0679 -0.4985
S 2.7746 -0.3187 -1.9725
C 1.1873 -0.2571 0.3674
H -0.9233 2.9364 -0.5759
H 1.7488 0.6743 0.4876

Rotational constants (GHz): 1.283, 0.677, 0.655

## CCc1ccc2ccc(CO)nc2c1, C12H13NO

27
CCc1ccc2ccc(CO)nc2c1 C12H13NO
N -1.7105 0.7498 0.0514
H 2.3016 -4.2725 -1.7137
C 2.2819 -0.3792 -0.2079
O -4.2816 1.2474 0.0284
H 3.3159 -0.6882 -0.2931
H 2.7821 -3.2839 -0.3337
C 0.1776 2.1066 1.6097
H -3.6554 3.1139 0.6084
H 2.5949 -1.9124 -2.4358
H 1.1010 -3.7723 -0.5181
H 0.9128 -2.3859 -2.5912
C -3.5327 2.0622 0.8864
H -1.5042 3.2340 2.3023
C 1.9906 -3.4573 -1.0620
C -1.1452 2.4404 1.6616
H -3.8930 1.9556 1.9148
C -0.3908 0.4009 -0.0138
C 1.7049 -2.1910 -1.8681
C 0.5961 1.0579 0.7554
H 0.9108 2.6285 2.2109
C -0.0125 -0.6494 -0.8795
H -3.6363 0.6551 -0.3847
C 1.9433 0.6442 0.6379
H 2.7010 1.1492 1.2231
C -2.0629 1.7230 0.8536
H -0.7892 -1.1323 -1.4580
C 1.2998 -1.0446 -0.9842

Rotational constants (GHz): 1.423, 0.399, 0.322

## OCC[C@@H]1CCCOCC1, C8H16O2

26
OCC[C@@H]1CCCOCC1 C8H16O2
H 0.6211 -0.7675 2.0875
H -0.2608 1.2202 -1.5865
H -1.2716 -0.6448 -2.6681
H -2.0489 -0.5215 -1.0912
H 0.2047 4.1591 0.1159
C -0.0157 0.2393 -1.1718
H 2.2775 3.1745 0.3578
O 0.2057 3.2671 0.4646
O -0.7011 -2.0760 -1.3656
H 1.4218 2.5562 -1.0595
C -0.9790 -1.7744 1.0738
H -2.2493 -2.8898 -0.2694
C 0.1961 0.3720 0.3342
H -0.6765 0.8843 0.7510
C -1.1006 -0.7361 -1.5953
H -1.0043 -2.4396 1.9392
C 1.3959 2.6161 0.0317
H 1.1230 -1.5645 0.6063
C -1.1865 -2.6421 -0.1644
H 0.9146 -0.0905 -1.6450
H 2.3234 0.7213 0.2888
H -0.6355 -3.5758 -0.0590
C 0.3214 -0.9723 1.0573
H -1.8152 -1.0833 1.1994
C 1.4224 1.2318 0.6425
H 1.5173 1.3363 1.7257

Rotational constants (GHz): 2.638, 0.733, 0.651

## CC(C)C/C=C/c1cccc(C(C)(C)C)c1, C16H24

40
CC(C)C/C=C/c1cccc(C(C)(C)C)c1 C16H24
H 0.2234 1.6369 0.5820
H -1.2222 -0.1052 1.1117
C 0.7007 -0.4549 0.2693
H -3.3306 -4.3172 2.1806
H -1.5037 -2.3670 3.6664
H 2.4858 5.3057 -3.3134
C 0.9464 0.9832 0.1024
H -3.2559 -2.2365 3.4598
C 1.6319 -1.4337 -0.0999
H 2.6696 0.9151 -1.0930
C 0.1083 -3.1666 0.6175
H 1.8112 5.5828 -1.7092
H -3.2634 -0.9563 0.6565
C -0.8345 -2.2179 1.0046
C -0.5109 -0.8688 0.8208
C 1.9480 1.5461 -0.5826
H -2.2072 -0.8974 2.9913
C -2.1814 -2.5911 1.6148
H 0.6760 3.5986 -3.8247
H 3.5038 5.1166 -1.8835
C 2.0916 3.4951 -2.1872
H -1.5942 -4.5481 2.3692
H -3.2493 -2.4557 -0.2716
H 2.0533 -3.5259 -0.2112
H 2.8088 2.8981 -2.7599
H -0.0315 3.8753 -2.2330
H -2.3255 -4.5885 0.7584
C -3.3098 -2.0417 0.7350
C 1.3310 -2.7727 0.0723
C 2.1462 3.0200 -0.7303
C 0.7055 3.2843 -2.7815
C -2.2912 -1.9831 3.0175
H -0.0917 -4.2203 0.7402
H 0.4014 2.2398 -2.7288
C -2.3597 -4.1025 1.7337
H 3.1195 3.2965 -0.3135
H 1.3872 3.5543 -0.1514
C 2.5011 4.9587 -2.2805
H -4.2789 -2.3082 1.1596
H 2.5910 -1.1478 -0.5082

Rotational constants (GHz): 1.176, 0.190, 0.177

## CP(C)c1cc(O[C@@H](F)CO)c(C[N+](=O)[O-])cc1NN, C11H17FN3O4P

37
CP(C)c1cc(O[C@@H](F)CO)c(C[N+](=O)[O-])cc1NN C11H17FN3O4P
C -0.3449 0.3566 1.5150
F -1.9307 1.3898 -2.4990
O 0.2902 -0.4301 -4.6559
C 0.2982 0.3041 -0.8121
C -2.3418 2.3021 2.1178
H 2.6700 -2.0707 -1.3407
H -3.0892 -0.4982 2.1260
P -1.3207 1.0119 2.9155
H -0.2505 1.5775 -4.4872
C -0.9360 0.4785 -2.8053
O 2.9377 0.0152 -3.4415
H -1.5405 0.4146 -4.8428
H -1.1914 1.6002 -0.0369
H -3.2946 -0.0529 3.8363
H -2.0744 -1.2470 3.3762
H -2.9034 1.9256 1.2626
H -3.0469 2.6665 2.8644
H -1.3049 -0.5075 -2.5161
N 2.9990 -0.2320 -2.2423
H 1.4279 -1.5662 -2.5222
H 2.1468 -1.8955 0.9723
N 0.7575 -1.1127 3.0921
H -1.7203 3.1397 1.8055
C 0.6288 -0.6297 1.7835
O 0.2185 0.7923 -2.1053
C 1.4079 -1.1418 0.7468
H 2.6754 -1.1435 3.6997
C -0.6232 0.5719 -4.2800
O 3.7935 0.2653 -1.4694
C 2.0410 -1.2533 -1.6831
C -2.5708 -0.3278 3.0695
N 1.9681 -1.7905 3.3691
C 1.2391 -0.6860 -0.5547
H 1.1666 -0.1814 -4.3375
H 0.5165 -0.4020 3.7750
H 1.7843 -2.4655 4.0962
C -0.4832 0.8228 0.2082

Rotational constants (GHz): 0.426, 0.210, 0.154